**Conformers, calculated (isolated molecules, atoms numbered as in the SMILES, hydrogens last, ±0.4 kJ/mol)**

C=CO[C@H](/C=C\SC)c1ccc(N)cc1:

conformer,shape,relative energy (kJ/mol)
1,C1-C2-O3-C4 -1°; C2-O3-C4-C5 -75°; O3-C4-C5-C6 138°; C5-C6-S7-C8 -152°; O3-C4-C9-C10 -149°,0.00
2,C1-C2-O3-C4 -1°; C2-O3-C4-C5 -75°; O3-C4-C5-C6 138°; C5-C6-S7-C8 -152°; O3-C4-C9-C10 -150°,0.15
3,C1-C2-O3-C4 -1°; C2-O3-C4-C5 -75°; O3-C4-C5-C6 138°; C5-C6-S7-C8 -155°; O3-C4-C9-C10 -143°,0.21
4,C1-C2-O3-C4 -3°; C2-O3-C4-C5 -165°; O3-C4-C5-C6 142°; C5-C6-S7-C8 -151°; O3-C4-C9-C10 -149°,0.92

CC[C@H]1CCC(=O)[C@H](N)C1:

conformer,shape,relative energy (kJ/mol)
1,C1-C2-C3-C4 175°; C6-C8-N9-H22 -64°,0.00
2,C1-C2-C3-C4 62°; C6-C8-N9-H22 -64°,0.20
3,C1-C2-C3-C4 63°; C6-C8-N9-H22 23°,2.78
4,C1-C2-C3-C4 177°; C6-C8-N9-H22 22°,2.92
5,C1-C2-C3-C4 64°; C6-C8-N9-H22 -173°,3.77

O=C/C=C/[C@H](O)CCl:

conformer,shape,relative energy (kJ/mol)
1,O1-C2-C3-C4 -180°; C3-C4-C5-O6 4°; C4-C5-O6-H13 -176°; C4-C5-C7-Cl8 -177°,0.00
2,O1-C2-C3-C4 180°; C3-C4-C5-O6 -4°; C4-C5-O6-H13 -72°; C4-C5-C7-Cl8 66°,1.97
3,O1-C2-C3-C4 179°; C3-C4-C5-O6 -138°; C4-C5-O6-H13 -173°; C4-C5-C7-Cl8 178°,2.25
4,O1-C2-C3-C4 179°; C3-C4-C5-O6 -122°; C4-C5-O6-H13 -74°; C4-C5-C7-Cl8 65°,5.13
5,O1-C2-C3-C4 -1°; C3-C4-C5-O6 2°; C4-C5-O6-H13 -176°; C4-C5-C7-Cl8 -178°,5.16

O=C/C=C\[C@H](O)CCl:

conformer,shape,relative energy (kJ/mol)
1,O1-C2-C3-C4 16°; C3-C4-C5-O6 -68°; C4-C5-O6-H13 72°; C4-C5-C7-Cl8 -61°; hydrogen bond O6-H···O1 1.94 Å,0.00
2,O1-C2-C3-C4 -14°; C3-C4-C5-O6 -151°; C4-C5-O6-H13 -76°; C4-C5-C7-Cl8 64°,1.79
3,O1-C2-C3-C4 -2°; C3-C4-C5-O6 44°; C4-C5-O6-H13 -59°; C4-C5-C7-Cl8 -58°; hydrogen bond O6-H···O1 1.81 Å,3.47
4,O1-C2-C3-C4 -177°; C3-C4-C5-O6 -153°; C4-C5-O6-H13 -175°; C4-C5-C7-Cl8 177°,4.26
5,O1-C2-C3-C4 178°; C3-C4-C5-O6 8°; C4-C5-O6-H13 -176°; C4-C5-C7-Cl8 -175°,7.07

COC(=O)c1ccc(Cl)cn1:

conformer,shape,relative energy (kJ/mol)
1,C1-O2-C3-O4 0°; O2-C3-C5-C6 179°,0.00
2,C1-O2-C3-O4 0°; O2-C3-C5-C6 0°,5.60
3,C1-O2-C3-O4 -165°; O2-C3-C5-C6 -149°,32.20